# Calculated reaction enthalpies from bond strengths (isolated molecules, 298.15 K, bond dissociation enthalpies in kJ/mol, machine-learned potential, ±3 kJ/mol)

O=[N+]([O-])c1ccc(C(=S)CCCl)cc1 + Br -> O=[N+]([O-])c1ccc(Br)cc1 + S=CCCCl: ΔH 52.7 kJ/mol
  broken: C-C in O=[N+]([O-])c1ccc(C(=S)CCCl)cc1 408.2, Br-H in Br 364.7
  formed: C-Br in O=[N+]([O-])c1ccc(Br)cc1 342.1, C-H in S=CCCCl 378.1